# Computed conformers (gas phase, atoms numbered as in the SMILES, hydrogens last, ±0.1 kcal/mol)

## N#C[C@]1(CS[C@H]2CCCNC2)C[C@@H]2CCC[C@@H]2C1

conformer	shape	ΔE (kcal/mol)
1	C2-C3-C4-S5 59°; C3-C4-S5-C6 -97°; C4-S5-C6-C7 155°; S5 on C6 equatorial	0.00
2	C2-C3-C4-S5 -67°; C3-C4-S5-C6 124°; C4-S5-C6-C7 167°; S5 on C6 equatorial	0.58
3	C2-C3-C4-S5 -65°; C3-C4-S5-C6 178°; C4-S5-C6-C7 76°; S5 on C6 equatorial	2.10
4	C2-C3-C4-S5 -71°; C3-C4-S5-C6 82°; C4-S5-C6-C7 124°; S5 on C6 axial	2.40
5	C2-C3-C4-S5 -176°; C3-C4-S5-C6 -93°; C4-S5-C6-C7 165°; S5 on C6 equatorial	2.59

## N#C[C@@]1(CS[C@H]2CCCNC2)C[C@@H]2CCC[C@@H]2C1

conformer	shape	ΔE (kcal/mol)
1	C2-C3-C4-S5 59°; C3-C4-S5-C6 -98°; C4-S5-C6-C7 156°; S5 on C6 equatorial	0.00
2	C2-C3-C4-S5 -60°; C3-C4-S5-C6 -96°; C4-S5-C6-C7 160°; S5 on C6 equatorial	1.01
3	C2-C3-C4-S5 -67°; C3-C4-S5-C6 80°; C4-S5-C6-C7 46°; S5 on C6 axial	1.03
4	C2-C3-C4-S5 178°; C3-C4-S5-C6 121°; C4-S5-C6-C7 -61°; S5 on C6 equatorial	1.28
5	C2-C3-C4-S5 -64°; C3-C4-S5-C6 172°; C4-S5-C6-C7 69°; S5 on C6 equatorial	1.87

## N#C[C@]1(CSc2ccccc2Br)CCC[C@@H](OC(F)(F)F)C1

conformer	shape	ΔE (kcal/mol)
1	C2-C3-C4-S5 70°; C3-C4-S5-C6 -77°; C4-S5-C6-C7 -67°; C15-C16-O17-C18 -115°; C16-O17-C18-F19 -61°; C2 on C3 axial; C4 on C3 equatorial; O17 on C16 equatorial	0.00
2	C2-C3-C4-S5 -68°; C3-C4-S5-C6 77°; C4-S5-C6-C7 65°; C15-C16-O17-C18 -107°; C16-O17-C18-F19 57°; C2 on C3 axial; C4 on C3 equatorial; O17 on C16 equatorial	0.17
3	C2-C3-C4-S5 61°; C3-C4-S5-C6 89°; C4-S5-C6-C7 57°; C15-C16-O17-C18 -115°; C16-O17-C18-F19 59°; C2 on C3 axial; C4 on C3 equatorial; O17 on C16 equatorial	0.44
4	C2-C3-C4-S5 36°; C3-C4-S5-C6 60°; C4-S5-C6-C7 -110°; C15-C16-O17-C18 -175°; C16-O17-C18-F19 -82°; C2 on C3 axial; C4 on C3 equatorial; O17 on C16 equatorial	0.47
5	C2-C3-C4-S5 -61°; C3-C4-S5-C6 -88°; C4-S5-C6-C7 -56°; C15-C16-O17-C18 -108°; C16-O17-C18-F19 177°; C2 on C3 axial; C4 on C3 equatorial; O17 on C16 equatorial	0.68

## N#C[C@]1(Cl)C[C@H](S(=O)(=O)C/C=N/[C@H]2Cc3n[nH]nc3N2)N1

conformer	shape	ΔE (kcal/mol)
1	C5-C6-S7-O8 101°; C6-S7-C10-C11 -61°; S7-C10-C11-N12 88°; C11-N12-C13-C14 -120°	0.00
2	C5-C6-S7-O8 -145°; C6-S7-C10-C11 79°; S7-C10-C11-N12 -77°; C11-N12-C13-C14 162°; hydrogen bond N21-H···N18 2.27 Å	0.96
3	C5-C6-S7-O8 49°; C6-S7-C10-C11 53°; S7-C10-C11-N12 -95°; C11-N12-C13-C14 125°; hydrogen bond N20-H···N21 2.24 Å	1.58
4	C5-C6-S7-O8 -67°; C6-S7-C10-C11 -74°; S7-C10-C11-N12 96°; C11-N12-C13-C14 -121°	3.88

## N#C[C@]1(Cl)C[C@H](S(=O)(=O)C/C=N/[C@@H]2Cc3n[nH]nc3N2)N1

conformer	shape	ΔE (kcal/mol)
1	C5-C6-S7-O8 105°; C6-S7-C10-C11 86°; S7-C10-C11-N12 -102°; C11-N12-C13-C14 113°; hydrogen bond N21-H···N12 2.07 Å	0.00
2	C5-C6-S7-O8 105°; C6-S7-C10-C11 -64°; S7-C10-C11-N12 72°; C11-N12-C13-C14 -143°	0.26
3	C5-C6-S7-O8 71°; C6-S7-C10-C11 74°; S7-C10-C11-N12 -91°; C11-N12-C13-C14 -92°	1.12
4	C5-C6-S7-O8 80°; C6-S7-C10-C11 60°; S7-C10-C11-N12 -119°; C11-N12-C13-C14 21°	1.47

## N#C[C@]1(Cl)C[C@H]1NCc1ccccn1

conformer	shape	ΔE (kcal/mol)
1	C5-C6-N7-C8 157°; C6-N7-C8-C9 61°; N7-C8-C9-C10 -133°	0.00
2	C5-C6-N7-C8 160°; C6-N7-C8-C9 166°; N7-C8-C9-C10 136°	0.46
3	C5-C6-N7-C8 172°; C6-N7-C8-C9 -66°; N7-C8-C9-C10 -94°	1.13
4	C5-C6-N7-C8 -83°; C6-N7-C8-C9 67°; N7-C8-C9-C10 -127°	1.95
5	C5-C6-N7-C8 158°; C6-N7-C8-C9 63°; N7-C8-C9-C10 93°	2.10